Calculated bond strengths of CC(=O)Cc1ccnc(CC(=O)O)n1 (gas phase, 298.15 K, from a machine-learned potential, ±0.03 eV)

bond	radicals formed	bond dissociation enthalpy (eV)
C-C	methyl radical, [CH3] + O=[C]Cc1ccnc(CC(=O)O)n1	3.739
C-C	acetyl radical, C[C]=O + [CH2]c1ccnc(CC(=O)O)n1	3.198
C-C	[CH2]C(C)=O + O=C(O)Cc1n[c]ccn1	4.097
C-C	CC(=O)Cc1ccn[c]n1 + [CH2]C(=O)O	4.242
C-C	[CH2]c1nccc(CC(C)=O)n1 + O=[C]O	3.588
C-O	CC(=O)Cc1ccnc(C[C]=O)n1 + hydroxyl radical, [OH]	4.735
C-H	[CH2]C(=O)Cc1ccnc(CC(=O)O)n1 + hydrogen atom, [H]	4.159
C-H	CC(=O)[CH]c1ccnc(CC(=O)O)n1 + hydrogen atom, [H]	3.794
C-H	CC(=O)Cc1[c]cnc(CC(=O)O)n1 + hydrogen atom, [H]	4.992
C-H	CC(=O)Cc1c[c]nc(CC(=O)O)n1 + hydrogen atom, [H]	4.657
C-H	CC(=O)Cc1ccnc([CH]C(=O)O)n1 + hydrogen atom, [H]	3.816
O-H	CC(=O)Cc1ccnc(CC([O])=O)n1 + hydrogen atom, [H]	4.772